# Reaction enthalpies from bond strengths (computed, gas phase, 298.15 K, bond dissociation enthalpies in kcal/mol, machine-learned potential, ±0.5 kcal/mol)

CC(CCS(C)(=O)=O)OO + methane, C -> CC(C)CCS(C)(=O)=O + hydrogen peroxide, OO
Broken: C-O in CC(CCS(C)(=O)=O)OO 75.3, C-H in methane, C 104.7
Formed: C-C in CC(C)CCS(C)(=O)=O 88.6, O-H in hydrogen peroxide, OO 86.9
ΔH = 180.0 - 175.5 = 4.5 kcal/mol

CC(CCS(C)(=O)=O)S(C)(=O)=O + chlorine, ClCl -> CS(=O)(=O)CCC(Cl)S(C)(=O)=O + chloromethane, CCl
Broken: C-C in CC(CCS(C)(=O)=O)S(C)(=O)=O 90.8, Cl-Cl in chlorine, ClCl 57.8
Formed: C-Cl in CS(=O)(=O)CCC(Cl)S(C)(=O)=O 81.3, C-Cl in chloromethane, CCl 83.6
ΔH = 148.6 - 164.9 = -16.3 kcal/mol

CC(CCS(C)(=O)=O)c1ccccc1 + hydrogen fluoride, F -> CS(=O)(=O)CF + isopropylbenzene, CC(C)c1ccccc1
Broken: C-C in CC(CCS(C)(=O)=O)c1ccccc1 94.3, F-H in hydrogen fluoride, F 136.3
Formed: C-F in CS(=O)(=O)CF 109.1, C-H in isopropylbenzene, CC(C)c1ccccc1 101.5
ΔH = 230.6 - 210.6 = 20.0 kcal/mol

CC(CCS)C(C)(C)C + water, O -> CC(O)C(C)(C)C + CCS
Broken: C-C in CC(CCS)C(C)(C)C 84.7, O-H in water, O 118.6
Formed: C-O in CC(O)C(C)(C)C 95.2, C-H in CCS 100.6
ΔH = 203.3 - 195.8 = 7.5 kcal/mol

CC(CCS)C(F)(F)F + chloromethane, CCl -> methane, C + CC(CC(S)Cl)C(F)(F)F
Broken: H-C in CC(CCS)C(F)(F)F 93.7, C-Cl in chloromethane, CCl 83.6
Formed: H-C in methane, C 104.7, C-Cl in CC(CC(S)Cl)C(F)(F)F 76.7
ΔH = 177.3 - 181.4 = -4.1 kcal/mol

CC(CCS)Cc1ccccc1 + ammonia, N -> CC(CCN)Cc1ccccc1 + hydrogen sulfide, S
Broken: C-S in CC(CCS)Cc1ccccc1 74.4, N-H in ammonia, N 107.2
Formed: C-N in CC(CCN)Cc1ccccc1 85.1, S-H in hydrogen sulfide, S 90.9
ΔH = 181.6 - 176.0 = 5.6 kcal/mol

CC(CCS)S(C)(=O)=O + chloromethane, CCl -> ethane, CC + CS(=O)(=O)C(Cl)CCS
Broken: C-C in CC(CCS)S(C)(=O)=O 89.6, C-Cl in chloromethane, CCl 83.6
Formed: C-C in ethane, CC 90.0, C-Cl in CS(=O)(=O)C(Cl)CCS 80.8
ΔH = 173.2 - 170.8 = 2.4 kcal/mol